**Computed reaction enthalpies from bond strengths (gas phase, 298.15 K, bond dissociation enthalpies in kJ/mol, from a machine-learned potential, ±2 kJ/mol)**

Cc1cnsn1 + hydrogen peroxide (OO) -> water (O) + OCc1cnsn1
Broken: H-C in Cc1cnsn1 382.7, O-O in hydrogen peroxide (OO) 209.5
Formed: H-O in water (O) 496.4, C-O in OCc1cnsn1 345.5
ΔH = 592.2 - 841.9 = -249.7 kJ/mol

Cc1csnc1N(C)C + hydrogen chloride (Cl) -> Cc1csnc1Cl + dimethylamine (CNC)
Broken: C-N in Cc1csnc1N(C)C 402.6, Cl-H in hydrogen chloride (Cl) 431.1
Formed: C-Cl in Cc1csnc1Cl 398.5, N-H in dimethylamine (CNC) 392.6
ΔH = 833.7 - 791.1 = 42.6 kJ/mol